Bond lengths and angles of CS(=O)(=O)c1cccc(OCc2ccccc2)c1, computed (gas phase, atoms numbered as in the SMILES, hydrogens last)

| bond | length (Å) |
| --- | --- |
| C1-S2 | 1.768 |
| S2=O3 | 1.433 |
| S2=O4 | 1.434 |
| S2-C5 | 1.765 |
| C5:C6 | 1.385 |
| C6:C7 | 1.394 |
| C7:C8 | 1.385 |
| C8:C9 | 1.398 |
| C9-O10 | 1.359 |
| O10-C11 | 1.423 |
| C11-C12 | 1.508 |
| C12:C13 | 1.394 |
| C13:C14 | 1.389 |
| C14:C15 | 1.392 |
| C15:C16 | 1.390 |
| C16:C17 | 1.391 |
| C9:C18 | 1.390 |
| C18:C5 | 1.393 |
| C17:C12 | 1.392 |
| C1-H19 | 1.087 |
| C1-H20 | 1.086 |
| C1-H21 | 1.088 |
| C6-H22 | 1.080 |
| C7-H23 | 1.080 |
| C8-H24 | 1.081 |
| C11-H25 | 1.088 |
| C11-H26 | 1.093 |
| C13-H27 | 1.082 |
| C14-H28 | 1.081 |
| C15-H29 | 1.081 |
| C16-H30 | 1.081 |
| C17-H31 | 1.083 |
| C18-H32 | 1.078 |

| angle | value (degrees) |
| --- | --- |
| C1-S2-O3 | 108.0 |
| C1-S2-O4 | 107.4 |
| C1-S2-C5 | 102.9 |
| O3-S2-O4 | 120.7 |
| O3-S2-C5 | 108.3 |
| O4-S2-C5 | 108.2 |
| S2-C5-C6 | 119.8 |
| S2-C5-C18 | 117.6 |
| C6-C5-C18 | 122.6 |
| C5-C6-C7 | 118.0 |
| C6-C7-C8 | 120.6 |
| C7-C8-C9 | 120.4 |
| C8-C9-O10 | 115.9 |
| C8-C9-C18 | 119.8 |